Conformers of C=C/C=C(/[SiH3])C(=O)c1ccc(C)cc1 (computed, gas phase, atoms numbered as in the SMILES, hydrogens last, machine-learned potential, ±0.1 kcal/mol)

conformer  shape                                                  energy above the lowest (kcal/mol)
1          C1-C2-C3-C4 -179°; C3-C4-C6-O7 125°; C4-C6-C8-C9 -14°  0.00
2          C1-C2-C3-C4 -178°; C3-C4-C6-O7 -122°; C4-C6-C8-C9 11°  0.03
3          C1-C2-C3-C4 -177°; C3-C4-C6-O7 -60°; C4-C6-C8-C9 -21°  0.66
4          C1-C2-C3-C4 -179°; C3-C4-C6-O7 -62°; C4-C6-C8-C9 -18°  0.69
5          C1-C2-C3-C4 36°; C3-C4-C6-O7 -115°; C4-C6-C8-C9 8°     2.87